Calculated tautomeric equilibria (gas phase, 298.15 K, ±0.3 to 0.8 kcal/mol):

tautomer A: tautomer B, ΔH (A to B) (kcal/mol), ΔG (A to B) (kcal/mol)
O=C(C(O)CO)C1CCC1: O=C(CO)C(O)C1CCC1, 1.3, 0.7
OC=C(O)C(O)C1CCC1: O=C(CO)C(O)C1CCC1, -9.9, -10.3
OCC(O)C(O)=C1CCC1: O=C(CO)C(O)C1CCC1, -12.6, -12.9
OCC(O)=C(O)C1CCC1: O=C(CO)C(O)C1CCC1, -8.8, -8.9
C=C(O)OC1CCCC1Cc1ccccc1: CC(=O)OC1CCCC1Cc1ccccc1, -25.7, -25.8
CC(=O)N=c1cc(CN)[nH]c(-c2ccccc2)c1: CC(=O)Nc1cc(CN)nc(-c2ccccc2)c1, -14.2, -14.7
C=C(O)Nc1cc(CN)nc(-c2ccccc2)c1: CC(=O)Nc1cc(CN)nc(-c2ccccc2)c1, -23.6, -24.3
CC(O)=Nc1cc(CN)nc(-c2ccccc2)c1: CC(=O)Nc1cc(CN)nc(-c2ccccc2)c1, -10.3, -10.7
C=C(O)N=c1cc(CN)[nH]c(-c2ccccc2)c1: CC(=O)Nc1cc(CN)nc(-c2ccccc2)c1, -32.3, -33.4
CCC(Br)=C(O)O: CCC(Br)C(=O)O, -22.0, -21.6